**Computed bond strengths (gas phase, 298.15 K, ±1.9 kJ/mol)**

**C=Cc1cc(C=O)on1**

bond,radicals formed,bond dissociation enthalpy (kJ/mol)
C-C,[CH]=C (vinyl radical) + O=Cc1c[c]no1,513.1
C-C,C=Cc1c[c]on1 + [CH]=O (formyl radical),427.4
C-H,[CH]=Cc1cc(C=O)on1 + [H] (hydrogen atom),467.7
C-H,C=[C]c1cc(C=O)on1 + [H] (hydrogen atom),454.2
C-H,C=Cc1[c]c(C=O)on1 + [H] (hydrogen atom),510.7
C-H,C=Cc1cc([C]=O)on1 + [H] (hydrogen atom),386.8

**O=C(CO)CC(O)F**

bond,radicals formed,bond dissociation enthalpy (kJ/mol)
C-C,O=[C]CC(O)F + [CH2]O,351.9
C-O,[CH2]C(=O)CC(O)F + [OH] (hydroxyl radical),373.8
C-C,O=[C]CO + [CH2]C(O)F,372.5
C-C,[CH2]C(=O)CO + O[CH]F,364.2
C-O,O=C(CO)C[CH]F + [OH] (hydroxyl radical),445.6
C-F,O=C(CO)C[CH]O + [F] (fluorine atom),490.0
C-H,O=C([CH]O)CC(O)F + [H] (hydrogen atom),333.5
O-H,[O]CC(=O)CC(O)F + [H] (hydrogen atom),453.6
C-H,O=C([CH]C(O)F)CO + [H] (hydrogen atom),403.5
C-H,O=C(CO)C[C](O)F + [H] (hydrogen atom),413.1
O-H,[O]C(F)CC(=O)CO + [H] (hydrogen atom),450.5

**CP(C)CC(F)C=O**

bond,radicals formed,bond dissociation enthalpy (kJ/mol)
C-P,[CH3] (methyl radical) + C[P]CC(F)C=O,314.7
C-P,C[P]C + [CH2]C(F)C=O,308.7
C-C,[CH2]P(C)C + O=C[CH]F,320.9
C-F,CP(C)C[CH]C=O + [F] (fluorine atom),417.8
C-C,CP(C)C[CH]F + [CH]=O (formyl radical),338.6
C-H,[CH2]P(C)CC(F)C=O + [H] (hydrogen atom),408.3
C-H,CP(C)[CH]C(F)C=O + [H] (hydrogen atom),398.9
C-H,CP(C)C[C](F)C=O + [H] (hydrogen atom),351.6
C-H,CP(C)CC(F)[C]=O + [H] (hydrogen atom),376.0